**Tautomeric equilibria, calculated (isolated molecules, 298.15 K, ±0.7 kcal/mol)**

| tautomer A | tautomer B | ΔH (A to B) (kcal/mol) | ΔG (A to B) (kcal/mol) |
| --- | --- | --- | --- |
| CSc1occ2c(S)ccc(C(N)=O)c12 | CSc1occ2c1C(C(N)=O)=CCC2=S | 10.3 | 10.5 |
| CSc1occ2c(S)ccc(C(N)=O)c12 | CSc1occ2c(S)ccc(C(=N)O)c12 | 12.0 | 12.3 |
| CSc1occ2c(S)ccc(C(N)=O)c12 | CSc1occ2c1C(=C(N)O)C=CC2=S | 14.5 | 15.4 |
| CSc1occ2c(S)ccc(C(N)=O)c12 | CSc1occ2c1C(C(=N)O)=CCC2=S | 23.1 | 23.6 |
| CSc1onc(F)c1C#Cc1ncnc(C)n1 | C=C1N=CNC(C#Cc2c(F)noc2SC)=N1 | 19.2 | 19.7 |
| CSc1onc(F)c1C#Cc1ncnc(C)n1 | C=C1N=CN=C(C#Cc2c(F)noc2SC)N1 | 19.7 | 20.1 |
| CSc1onc(F)c1C#Cc1ncnc(C)n1 | C=C1N=C(C#Cc2c(F)noc2SC)N=CN1 | 19.3 | 19.9 |
| CSc1sc(C(F)(F)F)c(C(=O)C2CCCC2)c1C(C)=O | CSc1sc(C(F)(F)F)c(C(O)=C2CCCC2)c1C(C)=O | 6.9 | 7.1 |
| CSc1sc(C(F)(F)F)c(C(=O)C2CCCC2)c1C(C)=O | C=C(O)c1c(SC)sc(C(F)(F)F)c1C(=O)C1CCCC1 | 9.5 | 10.8 |
| CSc1sc(C(F)(F)F)c(C(=O)C2CCCC2)c1C(C)=O | C=C(O)c1c(SC)sc(C(F)(F)F)c1C(O)=C1CCCC1 | 16.6 | 17.5 |
| CSc1snnc1NS(=O)(=O)c1nn[nH]n1 | CSc1snnc1NS(=O)(=O)c1nnn[nH]1 | -0.9 | -1.0 |
| C[Si](C)(C)C(=NO)C(CF)(CCl)c1ncncn1 | C[Si](C)(C)C(N=O)C(CF)(CCl)c1ncncn1 | 15.6 | 15.9 |
| C[Si](C)(C)C(=Nc1ccnc(C(N)=O)c1)c1ccccc1 | C[Si](C)(C)C(=Nc1ccnc(C(=N)O)c1)c1ccccc1 | 11.4 | 11.9 |
| C[Si](C)(C)C(C(=O)c1cnns1)c1c(F)cnnc1C(F)(F)F | C[Si](C)(C)C(C(=O)c1cnns1)=C1C(F)=CNN=C1C(F)(F)F | 19.8 | 19.6 |
| C[Si](C)(C)C(C(=O)c1cnns1)c1c(F)cnnc1C(F)(F)F | C[Si](C)(C)C(=C(O)c1cnns1)c1c(F)cnnc1C(F)(F)F | 8.1 | 7.5 |
| C[Si](C)(C)C(O)Cc1ccnc(N)c1C(=O)O | C[Si](C)(C)C(O)C=c1ccnc(N)c1=C(O)O | 38.6 | 38.9 |
| C[Si](C)(C)C(O)Cc1ccnc(N)c1C(=O)O | C[Si](C)(C)C(O)C=C1C=CNC(N)=C1C(=O)O | 20.4 | 20.2 |